Computed electron affinities of radicals (isolated molecules, 298.15 K, ±1.9 kJ/mol):

radical: anion, electron affinity (kJ/mol)
- [C]#CCCC(C)C#C: [C-]#CCCC(C)C#C, 295
- [C]#CC(C)CCC#C: [C-]#CC(C)CCC#C, 296
- [C]#CCCC(C)C1CC1: [C-]#CCCC(C)C1CC1, 286